Calculated reaction thermochemistry (gas phase, 298.15 K, machine-learned potential, ±0.7 kcal/mol)

reaction: type, reaction enthalpy (kcal/mol), ΔG (kcal/mol)
CS(=O)(=O)c1nccs1 + O[N+](=O)[O-] -> CS(=O)(=O)c1ncc([N+](=O)[O-])s1 + O: nitration of the aromatic ring with nitric acid, -21.5, -20.3
CSC(=O)CCc1ccccc1 + ClCl -> CSC(=O)C(Cl)Cc1ccccc1 + Cl: chlorination of a saturated carbon, -27.4, -26.2
NCC1CC(F)C(=O)O1 + ClCl -> NCC1OC(=O)C(F)C1Cl + Cl: chlorination of a saturated carbon, -27.6, -27.1
ONCC1(CC(c2ncon2)C(O)F)CNCCOC1 + ClCl -> ONCC1(CC(c2noc(Cl)n2)C(O)F)CNCCOC1 + Cl: chlorination of the aromatic ring, -25.7, -24.7
CC(C)(C)C1CCC2CCOCCC21 + ClCl -> CC(C)(C)C1CCC2(Cl)CCOCCC12 + Cl: chlorination of a saturated carbon, -34.9, -34.0
CC(=O)c1ccns1 + ClCl -> CC(=O)c1sncc1Cl + Cl: chlorination of the aromatic ring, -25.6, -24.7